Conformers, computed (gas phase, atoms numbered as in the SMILES, hydrogens last, ±0.1 kcal/mol)

C=C[C@H](F)N/C=C\c1ccco1

| conformer | shape | ΔE (kcal/mol) |
| --- | --- | --- |
| 1 | C1-C2-C3-F4 0°; C2-C3-N5-C6 -167°; C3-N5-C6-C7 -161°; C6-C7-C8-C9 -180° | 0.00 |
| 2 | C1-C2-C3-F4 -112°; C2-C3-N5-C6 -168°; C3-N5-C6-C7 -163°; C6-C7-C8-C9 -179° | 0.79 |
| 3 | C1-C2-C3-F4 4°; C2-C3-N5-C6 -171°; C3-N5-C6-C7 -160°; C6-C7-C8-C9 -22° | 1.73 |
| 4 | C1-C2-C3-F4 3°; C2-C3-N5-C6 -164°; C3-N5-C6-C7 -160°; C6-C7-C8-C9 25° | 2.67 |

NC(=O)[C@H]1C=CC1

| conformer | shape | ΔE (kcal/mol) |
| --- | --- | --- |
| 1 | H8-N1-C2-O3 173°; N1-C2-C4-C5 -20° | 0.00 |
| 2 | H8-N1-C2-O3 169°; N1-C2-C4-C5 67° | 1.11 |
| 3 | H8-N1-C2-O3 179°; N1-C2-C4-C5 -143° | 1.53 |

14
NC(=O)[C@H]1C=CC1 conformer 1, 0.00 kcal/mol
N -1.338 -1.422 0.155
C -0.035 -1.382 0.548
O 0.437 -2.183 1.331
C 0.781 -0.251 -0.033
C 0.300 0.433 -1.297
C 0.076 1.612 -0.699
C 0.522 1.135 0.666
H -1.726 -0.686 -0.404
H -1.950 -2.065 0.623
H 1.824 -0.558 -0.022
H 0.201 0.080 -2.314
H -0.271 2.571 -1.055
H -0.242 1.112 1.442
H 1.422 1.604 1.060

14
NC(=O)[C@H]1C=CC1 conformer 2, 1.11 kcal/mol
N -1.614 0.031 1.623
C -1.145 -0.546 0.479
O -1.457 -1.673 0.149
C -0.242 0.348 -0.342
C 1.100 0.710 0.282
C 1.809 0.097 -0.674
C 0.590 -0.367 -1.445
H -1.221 0.888 1.963
H -2.130 -0.547 2.261
H -0.820 1.202 -0.700
H 1.366 1.264 1.171
H 2.868 -0.020 -0.849
H 0.422 -1.441 -1.476
H 0.474 0.054 -2.443

14
NC(=O)[C@H]1C=CC1 conformer 3, 1.53 kcal/mol
N 0.441 1.072 -1.828
C 0.991 0.132 -1.013
O 2.182 -0.113 -1.013
C 0.018 -0.619 -0.134
C 0.509 -0.957 1.256
C -0.496 -0.317 1.868
C -1.141 0.157 0.582
H -0.542 1.256 -1.832
H 1.037 1.543 -2.484
H -0.338 -1.481 -0.704
H 1.370 -1.513 1.590
H -0.767 -0.177 2.903
H -1.123 1.237 0.432
H -2.143 -0.220 0.377

COc1ncc(C(C)C)cn1

| conformer | shape | ΔE (kcal/mol) |
| --- | --- | --- |
| 1 | C1-O2-C3-N4 -179°; C5-C6-C7-C8 -63° | 0.00 |
| 2 | C1-O2-C3-N4 0°; C5-C6-C7-C8 -62° | 0.10 |